Bond dissociation enthalpies, calculated (isolated molecules, 298.15 K, some bonds left out, from a machine-learned potential, ±0.5 kcal/mol)

CC(=O)OC1CCN(Cl)C1

| bond | radicals formed | bond dissociation enthalpy (kcal/mol) |
| --- | --- | --- |
| C-C | [CH3] + O=[C]OC1CCN(Cl)C1 | 94.7 |
| C-O | C[C]=O + [O]C1CCN(Cl)C1 | 99.7 |
| C-O | CC([O])=O + ClN1C[CH]CC1 | 88.0 |
| Cl-N | CC(=O)OC1CC[N]C1 + [Cl] | 54.9 |
| C-H | [CH2]C(=O)OC1CCN(Cl)C1 + [H] | 98.5 |
| C-H | CC(=O)O[C]1CCN(Cl)C1 + [H] | 98.4 |
| C-H | CC(=O)OC1[CH]CN(Cl)C1 + [H] | 99.0 |

CC(=O)OC1CCN(N)C1

| bond | radicals formed | bond dissociation enthalpy (kcal/mol) |
| --- | --- | --- |
| C-C | [CH3] + NN1CCC(O[C]=O)C1 | 94.3 |
| C-O | C[C]=O + NN1CCC([O])C1 | 97.0 |
| C-O | CC([O])=O + NN1C[CH]CC1 | 88.4 |
| N-N | CC(=O)OC1CC[N]C1 + [NH2] | 60.4 |
| C-H | [CH2]C(=O)OC1CCN(N)C1 + [H] | 98.4 |
| C-H | CC(=O)O[C]1CCN(N)C1 + [H] | 98.2 |
| C-H | CC(=O)OC1[CH]CN(N)C1 + [H] | 99.3 |
| C-H | CC(=O)OC1C[CH]N(N)C1 + [H] | 93.2 |
| N-H | CC(=O)OC1CCN([NH])C1 + [H] | 80.5 |
| C-H | CC(=O)OC1[CH]N(N)CC1 + [H] | 89.8 |

CC(=O)OC1CCN(S(C)(=O)=O)C1

| bond | radicals formed | bond dissociation enthalpy (kcal/mol) |
| --- | --- | --- |
| C-C | [CH3] + CS(=O)(=O)N1CCC(O[C]=O)C1 | 94.8 |
| C-O | C[C]=O + CS(=O)(=O)N1CCC([O])C1 | 99.8 |
| C-O | CC([O])=O + CS(=O)(=O)N1C[CH]CC1 | 89.3 |
| N-S | CC(=O)OC1CC[N]C1 + C[S](=O)=O | 69.7 |
| C-S | CC(=O)OC1CCN([S](=O)=O)C1 + [CH3] | 73.4 |
| C-H | [CH2]C(=O)OC1CCN(S(C)(=O)=O)C1 + [H] | 98.5 |
| C-H | CC(=O)O[C]1CCN(S(C)(=O)=O)C1 + [H] | 99.7 |
| C-H | CC(=O)OC1[CH]CN(S(C)(=O)=O)C1 + [H] | 100.4 |
| C-H | CC(=O)OC1C[CH]N(S(C)(=O)=O)C1 + [H] | 93.2 |
| C-H | [CH2]S(=O)(=O)N1CCC(OC(C)=O)C1 + [H] | 104.2 |
| C-H | CC(=O)OC1[CH]N(S(C)(=O)=O)CC1 + [H] | 92.2 |